Relaxed molecules: calculated positions (Å); atoms in no particular order

Positions:
H1 -1.209 -4.747 0.269
C2 3.501 2.478 -0.436
C3 2.507 3.433 -0.609
S4 -1.603 1.250 -0.064
H5 -2.497 -5.077 -0.882
H6 2.724 4.343 -1.148
C7 1.984 1.079 0.781
C8 1.247 3.198 -0.077
C9 -1.196 -0.472 -0.126
H10 -1.457 -0.934 -2.190
C11 0.971 2.022 0.622
H12 1.774 0.160 1.309
C13 -2.263 -4.580 0.057
H14 0.470 3.940 -0.209
C15 -1.929 -1.192 -1.245
C16 -0.397 1.778 1.187
O17 -0.411 -1.011 0.609
H18 -0.819 2.687 1.611
H19 -2.973 -0.877 -1.258
H20 -2.873 -4.977 0.860
O21 -1.816 -2.595 -1.116
C22 3.252 1.302 0.256
H23 -0.380 1.005 1.951
C24 -2.507 -3.110 -0.070
Cl25 5.077 2.764 -1.093
O26 -3.213 -2.439 0.634
H27 4.038 0.572 0.380

Bonds of each atom but hydrogen, with their lengths:
C2: C3 1.389, C22 1.387, Cl25 1.731
C3: C2 1.389, H6 1.080, C8 1.388
S4: C9 1.771, C16 1.816
C7: C11 1.393, H12 1.080, C22 1.390
C8: C3 1.388, C11 1.396, H14 1.082
C9: S4 1.771, C15 1.519, O17 1.203
C11: C7 1.393, C8 1.396, C16 1.500
C13: H1 1.088, H5 1.088, H20 1.084, C24 1.496
C15: C9 1.519, H10 1.087, H19 1.091, O21 1.413
C16: S4 1.816, C11 1.500, H18 1.088, H23 1.087
O17: C9 1.203
O21: C15 1.413, C24 1.355
C22: C2 1.387, C7 1.390, H27 1.080
C24: C13 1.496, O21 1.355, O26 1.202
Cl25: C2 1.731
O26: C24 1.202

Double bonds: C9=O17, C24=O26
Aromatic bonds: C2:C3, C2:C22, C3:C8, C7:C11, C7:C22, C8:C11

SMILES: CC(=O)OCC(=O)SCc1ccc(Cl)cc1

Atoms in the order of the SMILES: C13, C24, O26, O21, C15, C9, O17, S4, C16, C11, C7, C22, C2, Cl25, C3, C8

Positions:
H1 5.145 -0.425 1.186
C2 -2.322 -0.654 -1.152
H3 4.189 -0.500 2.688
H4 5.709 0.420 2.643
C5 -2.759 -1.860 -1.698
C6 1.260 2.441 -0.080
H7 0.893 -0.892 -0.538
C8 -2.675 -0.355 0.165
C9 -1.580 1.767 -1.810
H10 -3.866 -3.684 -1.387
C11 -1.481 0.271 -1.964
H12 -2.201 2.625 -1.987
Cl13 -4.816 -3.534 1.283
O14 4.182 1.334 1.720
H15 -1.212 -0.133 -2.940
C16 1.328 0.041 -0.202
H17 2.871 3.358 1.009
H18 -3.710 -1.003 1.939
C19 2.498 0.024 0.553
C20 2.421 2.439 0.663
C21 3.047 1.228 0.985
C22 -0.523 1.216 -1.293
H23 -2.494 -2.108 -2.718
C24 0.695 1.236 -0.525
H25 0.778 3.377 -0.326
H26 -2.341 0.574 0.609
H27 2.961 -0.919 0.793
C28 -3.441 -1.235 0.918
C29 -3.862 -2.429 0.348
C30 -3.529 -2.751 -0.959
C31 4.834 0.129 2.073

Bonds of each atom but hydrogen, with their lengths:
C2: C5 1.394, C8 1.396, C11 1.491
C5: C2 1.394, H23 1.083, C30 1.390
C6: C20 1.378, C24 1.403, H25 1.081
C8: C2 1.396, H26 1.082, C28 1.389
C9: C11 1.507, H12 1.074, C22 1.299
C11: C2 1.491, C9 1.507, H15 1.090, C22 1.504
Cl13: C29 1.734
O14: C21 1.356, C31 1.415
C16: H7 1.083, C19 1.393, C24 1.390
C19: C16 1.393, C21 1.392, H27 1.078
C20: C6 1.378, H17 1.080, C21 1.401
C21: O14 1.356, C19 1.392, C20 1.401
C22: C9 1.299, C11 1.504, C24 1.440
C24: C6 1.403, C16 1.390, C22 1.440
C28: C8 1.389, H18 1.081, C29 1.388
C29: Cl13 1.734, C28 1.388, C30 1.387
C30: C5 1.390, H10 1.080, C29 1.387
C31: H1 1.091, H3 1.091, H4 1.084, O14 1.415

Double bond: C9=C22
Aromatic bonds: C2:C5, C2:C8, C5:C30, C6:C20, C6:C24, C8:C28, C16:C19, C16:C24, C19:C21, C20:C21, C28:C29, C29:C30

SMILES: COc1ccc(C2=C[C@@H]2c2ccc(Cl)cc2)cc1

Atoms in the order of the SMILES: C31, O14, C21, C20, C6, C24, C22, C9, C11, C2, C5, C30, C29, Cl13, C28, C8, C16, C19

Positions:
O1 2.227 3.384 -0.268
C2 -1.557 -1.699 -0.659
H3 0.798 1.230 -0.480
C4 -1.080 -0.986 -1.894
C5 0.148 0.350 1.799
H6 0.204 -0.319 2.657
H7 -2.576 -1.387 -0.440
O8 0.030 -0.551 -2.068
H9 -1.589 -2.767 -0.891
C10 1.646 1.192 0.200
O11 -0.793 -0.078 0.870
H12 -1.657 -0.465 -3.591
O13 1.697 2.942 1.790
O14 1.464 0.356 1.272
N15 1.882 2.634 0.628
H16 -0.934 -2.077 1.363
C17 -0.649 -1.447 0.516
H18 -0.148 1.351 2.103
O19 -2.046 -0.907 -2.826
H20 0.386 -1.659 0.247
H21 2.546 0.908 -0.332

Bonds of each atom but hydrogen, with their lengths:
O1: N15 1.218
C2: C4 1.504, H7 1.088, H9 1.093, C17 1.506
C4: C2 1.504, O8 1.205, O19 1.345
C5: H6 1.089, O11 1.390, O14 1.418, H18 1.087
O8: C4 1.205
C10: H3 1.088, O14 1.372, N15 1.523, H21 1.083
O11: C5 1.390, C17 1.421
O13: N15 1.216
O14: C5 1.418, C10 1.372
N15: O1 1.218, C10 1.523, O13 1.216
C17: C2 1.506, O11 1.421, H16 1.093, H20 1.090
O19: C4 1.345, H12 0.965

Double bonds: C4=O8, O13=N15

SMILES: O=C(O)CCOCOC[N+](=O)[O-]

Atoms in the order of the SMILES: O8, C4, O19, C2, C17, O11, C5, O14, C10, N15, O13, O1

Positions:
C1 -0.738 -0.948 1.435
C2 1.014 3.663 0.335
C3 -0.472 -0.346 0.051
H4 0.204 -1.323 1.860
H5 0.486 -0.793 -1.820
H6 -1.754 -2.339 0.520
C7 -0.577 2.112 -0.520
H8 0.380 -3.111 0.157
H9 -1.457 1.905 -1.116
C10 1.668 2.657 1.023
H11 -1.441 -0.299 -0.453
C12 -0.102 3.418 -0.440
O13 -1.709 -1.973 1.418
H14 0.935 -3.156 -1.512
C15 0.219 -2.684 -0.834
H16 -1.334 -3.947 -1.305
H17 -1.103 -0.165 2.101
H18 2.536 2.894 1.620
H19 1.510 -1.044 -0.426
N20 -1.176 -2.953 -1.200
C21 0.051 1.066 0.154
H22 -0.584 4.231 -0.961
C23 0.494 -1.188 -0.800
C24 1.181 1.360 0.922
H25 -1.397 -2.525 -2.090
F26 1.480 4.921 0.426
H27 1.689 0.568 1.457

Bonds of each atom but hydrogen, with their lengths:
C1: C3 1.533, H4 1.099, O13 1.412, H17 1.091
C2: C10 1.383, C12 1.381, F26 1.345
C3: C1 1.533, H11 1.093, C21 1.509, C23 1.538
C7: H9 1.083, C12 1.392, C21 1.394
C10: C2 1.383, H18 1.080, C24 1.389
C12: C2 1.381, C7 1.392, H22 1.079
O13: C1 1.412, H6 0.971
C15: H8 1.091, H14 1.093, N20 1.467, C23 1.521
N20: C15 1.467, H16 1.012, H25 1.012
C21: C3 1.509, C7 1.394, C24 1.398
C23: C3 1.538, H5 1.094, C15 1.521, H19 1.092
C24: C10 1.389, C21 1.398, H27 1.082
F26: C2 1.345

Aromatic bonds: C2:C10, C2:C12, C7:C12, C7:C21, C10:C24, C21:C24

C3 [C@@H]: H11, C1, C21 clockwise seen from C23

SMILES: NCC[C@@H](CO)c1ccc(F)cc1

Atoms in the order of the SMILES: N20, C15, C23, C3, C1, O13, C21, C7, C12, C2, F26, C10, C24

Positions:
C1 -0.376 -0.479 -1.937
O2 0.673 0.992 2.883
C3 -0.791 -1.885 0.549
H4 0.994 1.180 -1.682
C5 0.557 0.227 0.227
H6 -1.376 0.085 1.215
C7 0.060 -2.541 -0.542
C8 -1.491 -0.043 -0.984
C9 0.861 0.169 -1.290
H10 0.240 3.533 3.276
C11 0.846 3.330 2.397
H12 1.886 3.523 2.653
C13 0.700 1.872 2.037
H14 1.115 -2.348 -0.335
H15 -0.383 -2.121 1.533
C16 -0.280 -2.007 -1.934
H17 0.554 3.997 1.588
H18 -1.682 1.029 -1.076
H19 1.268 -0.352 0.815
H20 -0.059 -3.625 -0.513
H21 0.473 -2.339 -2.652
H22 -1.808 -2.286 0.515
N23 0.627 1.596 0.710
C24 -0.860 -0.367 0.370
H25 -2.431 -0.570 -1.155
H26 0.670 2.351 0.050
H27 1.779 -0.379 -1.500
H28 -0.528 -0.120 -2.955
H29 -1.239 -2.416 -2.263

Bonds of each atom but hydrogen, with their lengths:
C1: C8 1.530, C9 1.539, C16 1.531, H28 1.090
O2: C13 1.221
C3: C7 1.531, H15 1.091, H22 1.094, C24 1.530
C5: C9 1.548, H19 1.089, N23 1.453, C24 1.543
C7: C3 1.531, H14 1.092, C16 1.529, H20 1.091
C8: C1 1.530, H18 1.093, C24 1.529, H25 1.091
C9: C1 1.539, H4 1.092, C5 1.548, H27 1.090
C11: H10 1.087, H12 1.088, C13 1.509, H17 1.088
C13: O2 1.221, C11 1.509, N23 1.357
C16: C1 1.531, C7 1.529, H21 1.092, H29 1.093
N23: C5 1.453, C13 1.357, H26 1.004
C24: C3 1.530, C5 1.543, H6 1.088, C8 1.529

Double bond: O2=C13

SMILES: CC(=O)N[C@@H]1C[C@H]2CCC[C@@H]1C2

Atoms in the order of the SMILES: C11, C13, O2, N23, C5, C9, C1, C16, C7, C3, C24, C8

Positions:
H1 0.456 2.395 -0.745
C2 1.227 0.404 -0.693
C3 -2.213 0.015 1.030
H4 -3.803 1.006 -0.033
O5 0.148 -3.430 -0.865
C6 -3.589 0.623 0.962
H7 -0.535 -1.369 -2.769
C8 -1.942 -0.906 -0.122
H9 3.890 -0.631 1.104
C10 3.137 1.376 1.083
H11 1.173 -1.637 -2.369
C12 2.191 -0.458 -0.183
H13 -2.069 -0.522 1.966
H14 2.221 -1.502 -0.454
F15 -4.530 -0.351 1.253
H16 -3.696 1.418 1.699
O17 0.233 0.031 -1.561
O18 -2.527 -0.945 -1.163
H19 -1.449 0.796 0.988
C20 -0.188 -2.289 -0.885
C21 2.165 2.228 0.563
C22 0.209 -1.310 -1.980
H23 2.151 3.272 0.843
H24 3.878 1.750 1.772
O25 -0.896 -1.748 0.171
C26 1.212 1.748 -0.322
C27 3.142 0.042 0.706

Bonds of each atom but hydrogen, with their lengths:
C2: C12 1.390, O17 1.371, C26 1.394
C3: C6 1.506, C8 1.500, H13 1.089, H19 1.093
O5: C20 1.190
C6: C3 1.506, H4 1.087, F15 1.385, H16 1.089
C8: C3 1.500, O18 1.195, O25 1.374
C10: C21 1.393, H24 1.079, C27 1.386
C12: C2 1.390, H14 1.079, C27 1.395
F15: C6 1.385
O17: C2 1.371, C22 1.405
O18: C8 1.195
C20: O5 1.190, C22 1.522, O25 1.382
C21: C10 1.393, H23 1.081, C26 1.386
C22: H7 1.086, H11 1.090, O17 1.405, C20 1.522
O25: C8 1.374, C20 1.382
C26: H1 1.081, C2 1.394, C21 1.386
C27: H9 1.082, C10 1.386, C12 1.395

Double bonds: O5=C20, C8=O18
Aromatic bonds: C2:C12, C2:C26, C10:C21, C10:C27, C12:C27, C21:C26

SMILES: O=C(CCF)OC(=O)COc1ccccc1

Atoms in the order of the SMILES: O18, C8, C3, C6, F15, O25, C20, O5, C22, O17, C2, C26, C21, C10, C27, C12

Positions:
H1 -1.724 -1.239 1.490
H2 2.218 3.653 -0.967
H3 -1.174 -2.213 -0.629
O4 -0.771 0.290 -0.200
H5 1.164 -3.171 -0.843
H6 0.748 -0.740 -1.148
H7 0.990 -5.229 0.553
C8 0.603 -3.117 0.086
C9 -1.426 2.519 -0.425
O10 1.414 -3.267 1.255
H11 -2.439 2.175 -0.273
H12 0.988 -0.462 0.595
H13 1.735 1.278 -0.607
C14 -0.429 -2.020 0.147
H15 -0.338 -4.434 1.560
H16 0.394 5.325 -0.984
C17 0.246 -0.696 -0.175
H18 -1.947 4.578 -0.639
C19 -1.141 3.859 -0.631
C20 -0.392 1.581 -0.413
C21 1.194 3.342 -0.815
C22 0.923 1.988 -0.611
C23 0.507 -4.324 0.897
C24 0.173 4.280 -0.826
H25 -0.410 -1.927 2.167
N26 -1.102 -2.034 1.435

Bonds of each atom but hydrogen, with their lengths:
O4: C17 1.417, C20 1.362
C8: H5 1.087, O10 1.431, C14 1.507, C23 1.457
C9: H11 1.081, C19 1.385, C20 1.396
O10: C8 1.431, C23 1.438
C14: H3 1.093, C8 1.507, C17 1.521, N26 1.453
C17: O4 1.417, H6 1.096, H12 1.095, C14 1.521
C19: C9 1.385, H18 1.080, C24 1.394
C20: O4 1.362, C9 1.396, C22 1.391
C21: H2 1.081, C22 1.396, C24 1.387
C22: H13 1.079, C20 1.391, C21 1.396
C23: H7 1.082, C8 1.457, O10 1.438, H15 1.080
C24: H16 1.080, C19 1.394, C21 1.387
N26: H1 1.011, C14 1.453, H25 1.013

Aromatic bonds: C9:C19, C9:C20, C19:C24, C20:C22, C21:C22, C21:C24

C14 [C@@H]: H3, C17, C8 clockwise seen from N26

SMILES: N[C@@H](COc1ccccc1)[C@@H]1CO1

Atoms in the order of the SMILES: N26, C14, C17, O4, C20, C22, C21, C24, C19, C9, C8, C23, O10